**Computed proton affinities of SC=CCBr (isolated molecules, 298.15 K, machine-learned potential, ±0.017 eV)**

ion formed,atom,proton affinity (eV)
[SH2+]C=CCBr,S,7.967